## Bonds broken and formed, calculated (isolated molecules, 298.15 K, bond dissociation enthalpies in kJ/mol, from a machine-learned potential, ±1.8 kJ/mol)

Brc1conn1 + [H][H] (hydrogen) -> Br (hydrogen bromide) + c1conn1; broken Br-C in Brc1conn1 359.2, H-H in [H][H] (hydrogen) 435.4; formed Br-H in Br (hydrogen bromide) 364.7, C-H in c1conn1 511.1; ΔH 794.6 - 875.8 = -81.2 kJ/mol